Tautomeric equilibria (calculated, isolated molecules, 298.15 K, ±0.018 to 0.04 eV):

{"tautomer_a": "N#CC(N)C(=O)NCC(=O)O", "tautomer_b": "N#CC(N)C(=O)NC=C(O)O", "delta_h_a_to_b_ev": 0.877, "delta_g_a_to_b_ev": 0.911}
{"tautomer_a": "N#CC(N)C(=O)NCC(=O)O", "tautomer_b": "N#CC(N)=C(O)NC=C(O)O", "delta_h_a_to_b_ev": 1.578, "delta_g_a_to_b_ev": 1.537}
{"tautomer_a": "N#CC(N)C(=O)NCC(=O)O", "tautomer_b": "N#CC(N)C(O)=NC=C(O)O", "delta_h_a_to_b_ev": 1.301, "delta_g_a_to_b_ev": 1.328}
{"tautomer_a": "N#CC(N)C(=O)NCC(=O)O", "tautomer_b": "N#CC(=N)C(O)NCC(=O)O", "delta_h_a_to_b_ev": 0.935, "delta_g_a_to_b_ev": 0.969}
{"tautomer_a": "CCCCCOC(C)=O", "tautomer_b": "C=C(O)OCCCCC", "delta_h_a_to_b_ev": 1.107, "delta_g_a_to_b_ev": 1.130}
{"tautomer_a": "COC(=O)c1ccccc1C(=O)C1CCCSCC(C(=O)OC)C1", "tautomer_b": "COC(=O)c1ccccc1C(O)=C1CCCSCC(=C(O)OC)C1", "delta_h_a_to_b_ev": 1.182, "delta_g_a_to_b_ev": 1.193}
{"tautomer_a": "COC(=O)c1ccccc1C(=O)C1CCCSCC(C(=O)OC)C1", "tautomer_b": "COC(=O)c1ccccc1C(O)=C1CCCSCC(C(=O)OC)C1", "delta_h_a_to_b_ev": 0.275, "delta_g_a_to_b_ev": 0.283}
{"tautomer_a": "COC(=O)c1ccccc1C(=O)C1CCCSCC(C(=O)OC)C1", "tautomer_b": "COC(=O)c1ccccc1C(=O)C1CCCSCC(=C(O)OC)C1", "delta_h_a_to_b_ev": 0.976, "delta_g_a_to_b_ev": 0.961}
{"tautomer_a": "CC#CCC(=O)C(C)=O", "tautomer_b": "CC#CC=C(O)C(C)=O", "delta_h_a_to_b_ev": -0.098, "delta_g_a_to_b_ev": -0.062}
{"tautomer_a": "CC#CCC(=O)C(C)=O", "tautomer_b": "C=C(O)C(=O)CC#CC", "delta_h_a_to_b_ev": 0.206, "delta_g_a_to_b_ev": 0.258}
{"tautomer_a": "CC#CCC(=O)C(C)=O", "tautomer_b": "C=C(O)C(O)=CC#CC", "delta_h_a_to_b_ev": 0.428, "delta_g_a_to_b_ev": 0.477}
{"tautomer_a": "CCCC=CC(=O)CO", "tautomer_b": "CCC=CC=C(O)CO", "delta_h_a_to_b_ev": 0.385, "delta_g_a_to_b_ev": 0.392}
{"tautomer_a": "CCCC=CC(=O)CO", "tautomer_b": "CCC=CCC(O)C=O", "delta_h_a_to_b_ev": 0.240, "delta_g_a_to_b_ev": 0.246}
{"tautomer_a": "CCCC=CC(=O)CO", "tautomer_b": "CCC=CCC(O)=CO", "delta_h_a_to_b_ev": 0.462, "delta_g_a_to_b_ev": 0.470}
{"tautomer_a": "CCCC=CC(=O)CO", "tautomer_b": "CCC=CCC(=O)CO", "delta_h_a_to_b_ev": 0.093, "delta_g_a_to_b_ev": 0.094}
{"tautomer_a": "C=CCNC(=O)CC(=O)N=[N+]=[N-]", "tautomer_b": "C=CCNC(O)=CC(=O)N=[N+]=[N-]", "delta_h_a_to_b_ev": 0.216, "delta_g_a_to_b_ev": 0.247}
{"tautomer_a": "C=CCNC(=O)CC(=O)N=[N+]=[N-]", "tautomer_b": "C=CCNC(=O)C=C(O)N=[N+]=[N-]", "delta_h_a_to_b_ev": 0.213, "delta_g_a_to_b_ev": 0.254}
{"tautomer_a": "C=CCNC(=O)CC(=O)N=[N+]=[N-]", "tautomer_b": "C=CCN=C(O)CC(=O)N=[N+]=[N-]", "delta_h_a_to_b_ev": 0.589, "delta_g_a_to_b_ev": 0.616}
{"tautomer_a": "C=CCNC(=O)CC(=O)N=[N+]=[N-]", "tautomer_b": "C=CCN=C(O)C=C(O)N=[N+]=[N-]", "delta_h_a_to_b_ev": 0.811, "delta_g_a_to_b_ev": 0.880}
{"tautomer_a": "CSC1CC(S)OC1=O", "tautomer_b": "CSC1=C(O)OC(S)C1", "delta_h_a_to_b_ev": 0.951, "delta_g_a_to_b_ev": 0.924}
{"tautomer_a": "CC1C(=O)NC1c1ccncc1", "tautomer_b": "CC1=C(O)NC1c1ccncc1", "delta_h_a_to_b_ev": 1.316, "delta_g_a_to_b_ev": 1.301}
{"tautomer_a": "CC1C(=O)NC1c1ccncc1", "tautomer_b": "CC1C(O)=NC1c1ccncc1", "delta_h_a_to_b_ev": 0.666, "delta_g_a_to_b_ev": 0.676}
{"tautomer_a": "C#CCNC(=O)C(N)N(C)C", "tautomer_b": "C#CCNC(O)=C(N)N(C)C", "delta_h_a_to_b_ev": 1.119, "delta_g_a_to_b_ev": 1.085}
{"tautomer_a": "C#CCNC(=O)C(N)N(C)C", "tautomer_b": "C#CCNC(O)C(=N)N(C)C", "delta_h_a_to_b_ev": 0.593, "delta_g_a_to_b_ev": 0.585}
{"tautomer_a": "C#CCNC(=O)C(N)N(C)C", "tautomer_b": "C#CCN=C(O)C(N)N(C)C", "delta_h_a_to_b_ev": 0.531, "delta_g_a_to_b_ev": 0.539}
{"tautomer_a": "C#CC(CCC=C)C[N+](=O)[O-]", "tautomer_b": "C#CC(C=[N+]([O-])O)CCC=C", "delta_h_a_to_b_ev": 0.550, "delta_g_a_to_b_ev": 0.528}
{"tautomer_a": "COC(=O)c1ncccc1O", "tautomer_b": "COC(=O)C1=NC=CCC1=O", "delta_h_a_to_b_ev": 1.389, "delta_g_a_to_b_ev": 1.312}
{"tautomer_a": "COC(=O)c1ncccc1O", "tautomer_b": "COC(=O)C1N=CC=CC1=O", "delta_h_a_to_b_ev": 1.252, "delta_g_a_to_b_ev": 1.199}